Computed vibrations of O=C(N[C@]1(CCO)CCCC[C@H]([N+](=O)[O-])C1)[C@@H]1CC[C@@H]2CC[C@@H]2O1, C17H28N2O5 (isolated molecules, harmonic)

Frequencies (harmonic, cm-1): 21, 25, 31, 40, 51, 59, 69, 97, 108, 137, 139, 163, 178, 208, 215, 232, 247, 270, 285, 288, 304, 319, 326, 350, 351, 373, 400, 414, 434, 457, 488, 507, 541, 567, 582, 594, 632, 654, 706, 720, 742, 751, 781, 793, 805, 812, 829, 856, 866, 871, 887, 900, 929, 946, 954, 956, 958, 978, 984, 993, 1013, 1015, 1041, 1051, 1074, 1084, 1102, 1106, 1110, 1120, 1123, 1134, 1140, 1154, 1164, 1167, 1213, 1213, 1217, 1239, 1243, 1248, 1254, 1264, 1269, 1292, 1294, 1300, 1301, 1305, 1319, 1328, 1342, 1344, 1359, 1361, 1367, 1373, 1378, 1388, 1390, 1398, 1401, 1402, 1404, 1413, 1422, 1436, 1481, 1482, 1487, 1491, 1494, 1496, 1497, 1508, 1511, 1517, 1517, 1557, 1609, 1731, 3023, 3026, 3031, 3031, 3035, 3040, 3041, 3044, 3050, 3058, 3066, 3076, 3078, 3079, 3079, 3083, 3086, 3091, 3098, 3098, 3101, 3108, 3119, 3120, 3122, 3139, 3596, 3840
Zero-point energy: 1190 kJ/mol
Entropy at 298.15 K (vibrations below 60 cm^-1 counted as 60): 668.5 J/(mol K)
Rotational constants (GHz): 0.366, 0.136, 0.133